Acidities, calculated (gas phase, 298.15 K, ±2 kJ/mol)

CC(C)(C)CC(C)(C)CN:

ion formed              atom  deprotonation enthalpy (kJ/mol)
CC(C)(C)CC(C)(C)C[NH-]  N     1631.8

CC(C)(C)CC(C)(C)CO:

ion formed             atom  deprotonation enthalpy (kJ/mol)
CC(C)(C)CC(C)(C)C[O-]  O     1541.4

CC(C)(C)CC(C)(C)O:

ion formed            atom  deprotonation enthalpy (kJ/mol)
CC(C)(C)CC(C)(C)[O-]  O     1547.8

CC(C)(C)CC(C)(C)S(C)(=O)=O:

ion formed                       atom  deprotonation enthalpy (kJ/mol)
[CH2-]S(=O)(=O)C(C)(C)CC(C)(C)C  C     1525.9